**Isomers of C14H15NO2S2 (computed, isolated molecules, 298.15 K, ±0.04 eV)**

isomer: enthalpy above the lowest of these (eV)
- O=S(=O)(c1ccccc1S)[C@@H]1CCc2[nH]ccc2C1: 0.000
- CNc1sccc1C(=O)SCCOc1ccccc1: 0.126